Calculated positions (Å) and forces (meV/Å, ±9), distorted molecules. Atoms in the order of the SMILES, hydrogens last

C/C=C\C(N)=O

Energy above the relaxed shape: 737 meV

Positions:
C1 1.267 -1.528 -0.155
C2 -0.114 -1.308 0.193
C3 -0.765 -0.147 0.221
C4 -0.217 1.179 -0.008
N5 -1.078 2.271 0.075
O6 1.015 1.501 -0.222
H7 1.776 -1.965 0.606
H8 1.872 -0.591 -0.459
H9 1.354 -2.226 -1.038
H10 -0.742 -2.228 0.369
H11 -1.820 -0.100 0.495
H12 -0.716 3.183 -0.196
H13 -1.995 2.124 0.111

Forces:
C1 1511 1731 -4017
C2 -1904 -813 -45
C3 -1007 474 414
C4 4117 3725 -683
N5 4254 -519 -278
O6 -3359 -1749 519
H7 1510 -1471 2363
H8 -1387 -1307 635
H9 -246 514 881
H10 767 1033 -18
H11 183 -384 -104
H12 -118 -785 190
H13 -4322 -446 145

C#CC[C@@](O)(C#N)CN

Energy above the relaxed shape: 256 meV

Positions:
C1 0.530 -3.010 -0.472
C2 0.227 -1.935 -0.946
C3 -0.154 -0.655 -1.451
C4 -0.445 0.383 -0.318
O5 -0.787 1.612 -0.964
C6 -1.602 -0.083 0.510
N7 -2.419 -0.400 1.219
C8 0.795 0.652 0.575
N9 0.457 1.759 1.423
H10 0.800 -4.011 -0.104
H11 -1.076 -0.670 -2.096
H12 0.621 -0.228 -2.059
H13 -0.594 2.264 -0.273
H14 1.021 -0.309 1.110
H15 1.592 0.888 -0.079
H16 -0.149 1.483 2.198
H17 1.316 2.154 1.790

Forces:
C1 152 -542 38
C2 247 -1678 600
C3 -1549 1507 -23
C4 94 150 -933
O5 139 -787 382
C6 3293 1227 -2283
N7 -2738 -1049 2241
C8 -1793 -2233 636
N9 350 587 529
H10 -331 1280 -405
H11 827 -282 625
H12 469 246 -289
H13 -67 209 -51
H14 32 803 -365
H15 870 394 -603
H16 384 67 -296
H17 -378 102 196

O=C[C@@H](Cl)CCc1ccc(Cl)cc1

Energy above the relaxed shape: 372 meV

Positions:
O1 1.035 0.131 3.739
C2 0.238 -0.697 3.353
C3 -0.086 -0.924 1.902
Cl4 -0.440 -2.596 1.631
C5 -1.261 -0.061 1.464
C6 -1.624 -0.167 -0.047
C7 -0.484 0.139 -0.945
C8 0.279 -0.799 -1.506
C9 1.354 -0.514 -2.366
C10 1.733 0.839 -2.478
Cl11 3.068 1.253 -3.469
C12 1.007 1.845 -1.884
C13 -0.091 1.488 -1.095
H14 -0.410 -1.265 4.062
H15 0.769 -0.674 1.291
H16 -1.007 1.002 1.686
H17 -2.146 -0.297 2.055
H18 -2.457 0.464 -0.239
H19 -1.995 -1.203 -0.191
H20 -0.009 -1.867 -1.412
H21 1.958 -1.219 -2.820
H22 1.282 2.860 -2.028
H23 -0.668 2.309 -0.639

Forces:
O1 -341 -617 -326
C2 -274 638 674
C3 124 1006 -417
Cl4 -218 -1346 -47
C5 -175 1223 -204
C6 104 -1769 1109
C7 -636 2823 1284
C8 1224 -3327 -2104
C9 -649 2690 1638
C10 -298 -1320 -464
Cl11 429 83 -268
C12 -942 -625 832
C13 -106 599 -309
H14 368 57 -163
H15 353 99 -38
H16 -15 -649 -68
H17 -11 -102 40
H18 -635 714 -118
H19 313 502 -195
H20 217 773 92
H21 793 -1498 -778
H22 170 654 -19
H23 206 -606 -154

O=C(CCl)CC(=O)C1CCC1

Energy above the relaxed shape: 1498 meV

Positions:
O1 -0.604 1.525 -3.533
C2 -0.126 1.375 -2.446
C3 0.615 2.661 -1.767
Cl4 2.010 2.109 -0.904
C5 -0.061 0.016 -1.716
C6 -0.708 0.130 -0.318
O7 -1.219 1.161 0.024
C8 -0.479 -1.116 0.582
C9 0.954 -1.179 1.236
C10 0.212 -1.628 2.501
C11 -1.189 -1.026 2.010
H12 0.955 3.243 -2.651
H13 -0.104 3.029 -1.160
H14 0.830 -0.412 -1.637
H15 -0.755 -0.683 -2.377
H16 -0.717 -1.944 -0.066
H17 1.332 -0.143 1.357
H18 1.643 -1.813 0.728
H19 0.162 -2.742 2.458
H20 0.662 -1.268 3.387
H21 -1.258 0.058 2.333
H22 -1.994 -1.566 2.081

Forces:
O1 -496 -157 -208
C2 1979 744 896
C3 754 -3056 -4033
Cl4 754 -70 737
C5 -6273 1058 -1495
C6 1458 -1131 -341
O7 -577 321 457
C8 -857 2705 -283
C9 -1976 1426 -227
C10 -707 -1395 -771
C11 7061 3202 -1355
H12 -549 -14 991
H13 -1807 1815 1970
H14 3957 -1536 131
H15 1388 1198 1360
H16 -115 -735 304
H17 -1 -665 -193
H18 622 -437 11
H19 -16 780 496
H20 103 95 1220
H21 -276 -1387 -553
H22 -4428 -2762 883

O=C(CCc1ccccc1)C[C@@H](O)[N+](=O)[O-]

Energy above the relaxed shape: 5531 meV

Positions:
O1 0.168 2.449 0.912
C2 -0.258 1.912 -0.140
C3 -1.540 1.686 -0.428
C4 -2.189 0.552 0.555
C5 -1.313 -0.744 0.382
C6 -0.432 -1.082 1.245
C7 0.274 -2.226 1.032
C8 -0.198 -3.051 0.096
C9 -1.076 -2.773 -0.750
C10 -1.952 -1.603 -0.571
C11 0.929 1.329 -0.886
C12 2.431 1.479 -0.510
O13 2.805 2.471 0.119
N14 2.575 0.259 0.327
O15 2.746 -0.907 -0.213
O16 2.547 0.341 1.502
H17 -2.091 2.679 -0.356
H18 -1.703 1.311 -1.369
H19 -2.087 0.879 1.733
H20 -3.259 0.407 0.313
H21 -0.118 -0.467 2.012
H22 1.195 -2.573 1.738
H23 0.374 -4.159 -0.059
H24 -1.456 -3.364 -1.594
H25 -2.665 -1.439 -1.302
H26 0.723 0.288 -1.158
H27 0.775 1.954 -1.963
H28 3.074 1.255 -1.367
H29 2.108 2.753 0.831

Forces:
O1 -1632 526 -546
C2 9829 481 4470
C3 -7438 328 1367
C4 2071 1254 2477
C5 -9913 3118 -4215
C6 4487 -1403 2322
C7 3190 -1108 4122
C8 7803 -7670 1952
C9 -9604 3059 -5920
C10 6623 -1990 1572
C11 -1721 1610 -5442
C12 -3253 -4939 -3200
O13 582 6987 5002
N14 1684 -5839 -1402
O15 -512 2983 -43
O16 -356 1243 2745
H17 372 -1249 136
H18 -213 -813 -2439
H19 -353 -390 -3049
H20 778 42 9
H21 378 1505 1430
H22 -2487 1066 -1798
H23 -1380 3144 498
H24 807 -505 585
H25 -1475 920 -862
H26 74 132 -119
H27 625 -1704 2238
H28 -356 82 -70
H29 1391 -872 -1818

C=C(C)N(Cc1ccccc1)C(=O)O

Energy above the relaxed shape: 583 meV

Positions:
C1 -1.811 -1.665 -0.173
C2 -2.106 -0.396 -0.420
C3 -3.523 0.128 -0.554
N4 -1.080 0.569 -0.698
C5 0.151 0.128 -1.253
C6 1.255 -0.179 -0.176
C7 0.987 -0.192 1.178
C8 1.970 -0.419 2.105
C9 3.275 -0.678 1.636
C10 3.582 -0.728 0.303
C11 2.531 -0.453 -0.607
C12 -1.215 1.852 -0.313
O13 -2.112 2.303 0.354
O14 -0.146 2.641 -0.684
H15 -2.583 -2.381 -0.098
H16 -0.790 -2.021 -0.098
H17 -3.709 0.727 -1.395
H18 -3.811 0.680 0.336
H19 -4.191 -0.836 -0.650
H20 0.538 0.869 -1.938
H21 -0.029 -0.812 -1.823
H22 -0.025 0.053 1.535
H23 1.783 -0.420 3.101
H24 4.065 -0.901 2.370
H25 4.575 -0.915 -0.056
H26 2.786 -0.380 -1.682
H27 -0.312 3.461 -0.328

Forces:
C1 942 73 -151
C2 -479 1448 -532
C3 -899 -3351 1349
N4 -563 -629 -114
C5 1712 -1459 371
C6 -897 207 -1303
C7 -1535 616 553
C8 1794 -355 -2942
C9 429 -496 1683
C10 -1434 540 -887
C11 1562 -15 -831
C12 630 1052 581
O13 -360 234 35
O14 116 -3662 -1407
H15 -669 -517 130
H16 -129 81 68
H17 109 807 -1167
H18 -101 -68 -65
H19 1058 1929 257
H20 72 127 -88
H21 15 733 367
H22 434 -219 -249
H23 -578 59 2709
H24 -437 219 -339
H25 237 -85 -26
H26 -322 -194 676
H27 -707 2925 1320